Computed conformers (isolated molecules, atoms numbered as in the SMILES, hydrogens last, ±0.4 kJ/mol)

C=COB(O)[C@H]1Cc2cc3c(nc21)C[C@@](O)(OC)S3

conformer: shape | ΔE (kJ/mol)
- 1: C1-C2-O3-B4 179°; C2-O3-B4-O5 0°; O3-B4-O5-H23 -176°; O3-B4-C6-C7 48°; C14-C15-O16-H30 -135° | 0.0
- 2: C1-C2-O3-B4 -179°; C2-O3-B4-O5 0°; O3-B4-O5-H23 -177°; O3-B4-C6-C7 50°; C14-C15-O16-H30 -136° | 0.0
- 3: C1-C2-O3-B4 154°; C2-O3-B4-O5 173°; O3-B4-O5-H23 180°; O3-B4-C6-C7 -46°; C14-C15-O16-H30 -138° | 24.4

O=[N+]([O-])c1ccc(CO/C=C\CF)cc1

- 1: O1-N2-C4-C5 -1°; C6-C7-C8-O9 -19°; C7-C8-O9-C10 -71°; C8-O9-C10-C11 156°; C10-C11-C12-F13 -98° | 0.0
- 2: O1-N2-C4-C5 -180°; C6-C7-C8-O9 20°; C7-C8-O9-C10 71°; C8-O9-C10-C11 -160°; C10-C11-C12-F13 108° | 0.1
- 3: O1-N2-C4-C5 -1°; C6-C7-C8-O9 -29°; C7-C8-O9-C10 -70°; C8-O9-C10-C11 -175°; C10-C11-C12-F13 125° | 2.4
- 4: O1-N2-C4-C5 1°; C6-C7-C8-O9 -155°; C7-C8-O9-C10 -175°; C8-O9-C10-C11 -180°; C10-C11-C12-F13 -120° | 4.5

C#CCC=C=CC(F)(F)F

- 1: C2-C3-C4-C5 -124°; C5-C6-C7-F8 -121° | 0.0
- 2: C2-C3-C4-C5 -124°; C5-C6-C7-F8 -1° | 0.9

C=C[C@H](C)S/C=C/CC(C)=O

- 1: C1-C2-C3-C4 -127°; C2-C3-S5-C6 -62°; C3-S5-C6-C7 -148°; C6-C7-C8-C9 -118°; C7-C8-C9-C10 78° | 0.0
- 2: C1-C2-C3-C4 -128°; C2-C3-S5-C6 -63°; C3-S5-C6-C7 -147°; C6-C7-C8-C9 -114°; C7-C8-C9-C10 -48° | 0.8
- 3: C1-C2-C3-C4 -126°; C2-C3-S5-C6 -61°; C3-S5-C6-C7 -148°; C6-C7-C8-C9 105°; C7-C8-C9-C10 50° | 1.0
- 4: C1-C2-C3-C4 -127°; C2-C3-S5-C6 -64°; C3-S5-C6-C7 -147°; C6-C7-C8-C9 -109°; C7-C8-C9-C10 -63° | 1.2
- 5: C1-C2-C3-C4 8°; C2-C3-S5-C6 64°; C3-S5-C6-C7 144°; C6-C7-C8-C9 108°; C7-C8-C9-C10 69° | 2.5